# Geometry and vibrations, computed (isolated molecules, Å, at the energy minimum)

## C#C[C@@]1([C@@H](C)c2ccccc2)C[C@@H]2NCC[C@@H]2CN1, C17H22N2

Frequencies (harmonic, cm-1): 27, 49, 74, 81, 104, 123, 135, 186, 201, 210, 224, 247, 272, 296, 327, 366, 394, 407, 413, 422, 448, 537, 573, 596, 610, 625, 636, 641, 651, 653, 683, 713, 719, 781, 792, 806, 839, 852, 860, 884, 908, 930, 941, 952, 974, 986, 989, 1005, 1013, 1020, 1040, 1043, 1056, 1072, 1080, 1111, 1115, 1124, 1150, 1172, 1173, 1178, 1198, 1204, 1211, 1236, 1247, 1257, 1276, 1283, 1295, 1309, 1326, 1341, 1350, 1358, 1359, 1379, 1386, 1398, 1409, 1415, 1449, 1475, 1486, 1488, 1503, 1505, 1509, 1518, 1534, 1540, 1630, 1652, 2147, 2979, 2999, 3037, 3042, 3047, 3056, 3065, 3067, 3070, 3077, 3096, 3114, 3117, 3126, 3167, 3180, 3190, 3201, 3208, 3456, 3533, 3536
Zero-point energy: 942 kJ/mol
Entropy at 298.15 K (vibrations below 60 cm^-1 counted as 60): 546.3 J/(mol K)
Rotational constants (GHz): 0.633, 0.273, 0.234

41
C#C[C@@]1([C@@H](C)c2ccccc2)C[C@@H]2NCC[C@@H]2CN1 C17H22N2
C 0.4957 3.0609 -0.6737
C 0.3958 1.8578 -0.6795
C 0.2248 0.3900 -0.7530
C 1.5729 -0.3423 -0.5047
C 2.6791 0.1171 -1.4537
C 2.0240 -0.2749 0.9365
C 2.5367 0.8969 1.4976
C 2.9345 0.9314 2.8295
C 2.8371 -0.2071 3.6226
C 2.3383 -1.3820 3.0732
C 1.9356 -1.4105 1.7419
C -0.8212 -0.0637 0.2718
C -2.2234 0.4799 -0.0157
N -3.2802 -0.2396 0.6916
C -3.4667 -1.5209 -0.0118
C -3.0665 -1.2247 -1.4707
C -2.6287 0.2479 -1.4690
C -1.5289 0.6012 -2.4539
N -0.2662 -0.0294 -2.0725
H 0.5888 4.1187 -0.6508
H 1.3429 -1.3871 -0.7265
H 2.4229 -0.0694 -2.4964
H 2.8816 1.1810 -1.3379
H 3.5965 -0.4290 -1.2403
H 2.6153 1.7909 0.8958
H 3.3237 1.8494 3.2478
H 3.1504 -0.1791 4.6567
H 2.2636 -2.2756 3.6770
H 1.5469 -2.3284 1.3189
H -0.8379 -1.1560 0.2375
H -0.5108 0.2341 1.2741
H -2.2614 1.5396 0.2413
H -3.0554 -0.3773 1.6680
H -2.8419 -2.3217 0.3967
H -4.5046 -1.8376 0.0778
H -2.2346 -1.8559 -1.7807
H -3.8900 -1.3917 -2.1621
H -3.4939 0.8797 -1.6744
H -1.7887 0.2408 -3.4502
H -1.4370 1.6937 -2.5085
H 0.4311 0.1929 -2.7704

## C#C[C@@]1([C@@H](C)c2ccccc2)C[C@H]2NCC[C@@H]2CN1, C17H22N2

Frequencies (harmonic, cm-1): 19, 47, 67, 71, 87, 119, 136, 156, 226, 234, 239, 247, 274, 309, 339, 354, 376, 388, 414, 446, 467, 516, 533, 566, 582, 614, 621, 627, 637, 639, 662, 712, 722, 733, 787, 804, 811, 835, 861, 866, 928, 933, 943, 959, 987, 990, 1004, 1007, 1009, 1019, 1045, 1053, 1060, 1083, 1103, 1110, 1125, 1133, 1152, 1154, 1165, 1172, 1188, 1203, 1211, 1231, 1243, 1259, 1279, 1292, 1307, 1319, 1329, 1344, 1346, 1351, 1354, 1392, 1395, 1409, 1414, 1422, 1450, 1487, 1490, 1500, 1504, 1508, 1512, 1518, 1533, 1535, 1629, 1651, 2166, 2978, 3015, 3018, 3045, 3046, 3049, 3050, 3050, 3077, 3093, 3094, 3112, 3120, 3131, 3174, 3179, 3188, 3195, 3205, 3461, 3534, 3543
Zero-point energy: 941 kJ/mol
Entropy at 298.15 K (vibrations below 60 cm^-1 counted as 60): 549.7 J/(mol K)
Rotational constants (GHz): 0.435, 0.397, 0.271

41
C#C[C@@]1([C@@H](C)c2ccccc2)C[C@H]2NCC[C@@H]2CN1 C17H22N2
C 1.0486 3.2305 -2.7725
C 0.8059 2.3558 -1.9788
C 0.5165 1.2648 -1.0329
C 0.8431 1.8352 0.3918
C -0.0038 3.0545 0.7491
C 0.8515 0.8066 1.5013
C 2.0415 0.1452 1.8116
C 2.0919 -0.8072 2.8228
C 0.9475 -1.1108 3.5530
C -0.2396 -0.4450 3.2697
C -0.2832 0.5088 2.2577
C -0.9746 0.8651 -1.2521
C -1.2477 -0.5661 -0.8515
N -2.5449 -1.0861 -1.2705
C -2.4335 -2.5599 -1.1690
C -0.9168 -2.8617 -1.2467
C -0.2997 -1.5036 -1.5649
C 1.1093 -1.2043 -1.1056
N 1.4899 0.1924 -1.3609
H 1.2583 4.0036 -3.4693
H 1.8763 2.1722 0.2871
H -1.0571 2.8112 0.8781
H 0.0710 3.8137 -0.0270
H 0.3504 3.4820 1.6862
H 2.9288 0.3723 1.2357
H 3.0239 -1.3093 3.0423
H 0.9831 -1.8486 4.3420
H -1.1320 -0.6625 3.8401
H -1.2157 1.0195 2.0585
H -1.6220 1.5698 -0.7284
H -1.2018 0.9540 -2.3160
H -1.0864 -0.6947 0.2276
H -3.2962 -0.7390 -0.6896
H -2.9826 -3.0240 -1.9869
H -2.8473 -2.9399 -0.2313
H -0.6838 -3.6220 -1.9894
H -0.5496 -3.2136 -0.2808
H -0.3855 -1.3035 -2.6385
H 1.8475 -1.8245 -1.6153
H 1.1925 -1.4157 -0.0380
H 1.7264 0.2848 -2.3389

## C#C[C@@]1(C(F)(F)C=O)C[C@@](C)(S)CN[C@@H]1SC, C11H15F2NOS2

Frequencies (harmonic, cm-1): 53, 59, 81, 94, 107, 133, 140, 146, 154, 180, 186, 205, 233, 235, 248, 276, 293, 316, 327, 342, 365, 388, 418, 426, 432, 474, 487, 555, 585, 600, 626, 653, 672, 690, 715, 740, 794, 811, 866, 886, 901, 935, 951, 971, 980, 995, 1015, 1050, 1064, 1118, 1137, 1154, 1169, 1191, 1201, 1223, 1234, 1275, 1280, 1344, 1352, 1360, 1383, 1393, 1398, 1415, 1472, 1474, 1480, 1483, 1494, 1499, 1505, 1790, 2164, 2728, 3012, 3032, 3043, 3050, 3059, 3081, 3110, 3112, 3116, 3121, 3145, 3158, 3456, 3508
Zero-point energy: 643 kJ/mol
Entropy at 298.15 K (vibrations below 60 cm^-1 counted as 60): 575.0 J/(mol K)
Rotational constants (GHz): 0.493, 0.358, 0.302

32
C#C[C@@]1(C(F)(F)C=O)C[C@@](C)(S)CN[C@@H]1SC C11H15F2NOS2
C 0.7475 -1.0822 -3.1223
C 0.7665 -0.6146 -2.0115
C 0.8443 -0.1411 -0.6204
C 2.3497 -0.1669 -0.2739
F 2.8097 -1.4401 -0.4043
F 3.0185 0.5895 -1.1824
C 2.8232 0.3238 1.1096
O 2.7085 1.4660 1.4612
C 0.2722 1.2790 -0.4317
C -1.2562 1.3926 -0.5374
C -1.6863 2.7328 0.0534
S -1.8757 1.4558 -2.2625
C -1.9239 0.2614 0.2524
N -1.3907 -1.0696 0.0029
C 0.0367 -1.1661 0.2276
S 0.4087 -0.9869 1.9999
C -0.2452 -2.5789 2.5293
H 0.7283 -1.4617 -4.1143
H 3.3536 -0.4429 1.6903
H 0.7498 1.9625 -1.1328
H 0.5450 1.6055 0.5733
H -1.1998 3.5583 -0.4644
H -2.7658 2.8621 -0.0306
H -1.4140 2.7745 1.1084
H -1.2562 0.3692 -2.7300
H -1.7849 0.4668 1.3164
H -2.9926 0.2514 0.0473
H -1.6095 -1.3791 -0.9375
H 0.3630 -2.1659 -0.0568
H -0.1998 -2.5986 3.6147
H 0.3529 -3.3921 2.1248
H -1.2776 -2.6648 2.2011